Computed effects of one substituent (isolated molecules, 298.15 K, from a machine-learned potential, ±0.02 eV):

Bond dissociation enthalpy

substituent: molecule; product; bond dissociation enthalpy (eV)
benzyl: O=[N+]([O-])CNS(=O)(=O)CCc1ccccc1; [CH2][N+](=O)[O-] + [NH]S(=O)(=O)CCc1ccccc1; 3.854
vinyl: C=CCS(=O)(=O)NC[N+](=O)[O-]; C=CCS([NH])(=O)=O + [CH2][N+](=O)[O-]; 3.875
tert-butyl: CC(C)(C)CS(=O)(=O)NC[N+](=O)[O-]; CC(C)(C)CS([NH])(=O)=O + [CH2][N+](=O)[O-]; 3.878
phenyl: O=[N+]([O-])CNS(=O)(=O)Cc1ccccc1; [CH2][N+](=O)[O-] + [NH]S(=O)(=O)Cc1ccccc1; 3.922
bromo: O=[N+]([O-])CNS(=O)(=O)CBr; [CH2][N+](=O)[O-] + [NH]S(=O)(=O)CBr; 3.935
formyl: O=CCS(=O)(=O)NC[N+](=O)[O-]; [NH]S(=O)(=O)CC=O + [CH2][N+](=O)[O-]; 3.971
methylsulfonyl: CS(=O)(=O)CS(=O)(=O)NC[N+](=O)[O-]; CS(=O)(=O)CS([NH])(=O)=O + [CH2][N+](=O)[O-]; 4.032
nitro: O=[N+]([O-])CNS(=O)(=O)C[N+](=O)[O-]; [CH2][N+](=O)[O-] + [NH]S(=O)(=O)C[N+](=O)[O-]; 4.041

carbamoyl: NC(=O)c1cncc(S)c1; NC(=O)c1[c]c(S)cnc1 + [H]; 4.840
vinyl: C=Cc1cncc(S)c1; C=Cc1[c]c(S)cnc1 + [H]; 4.862
methylthio: CSc1cncc(S)c1; CSc1[c]c(S)cnc1 + [H]; 4.868
ethyl: CCc1cncc(S)c1; CCc1[c]c(S)cnc1 + [H]; 4.871
mercapto: Sc1cncc(S)c1; Sc1[c]c(S)cnc1 + [H]; 4.906
methylsulfonyl: CS(=O)(=O)c1cncc(S)c1; CS(=O)(=O)c1[c]c(S)cnc1 + [H]; 4.949
cyano: N#Cc1cncc(S)c1; N#Cc1[c]c(S)cnc1 + [H]; 4.955
fluoro: Fc1cncc(S)c1; Fc1[c]c(S)cnc1 + [H]; 4.998

Deprotonation enthalpy

substituent: molecule; product; deprotonation enthalpy (eV)
cyano: CC(=O)NCC(C#N)C(=O)O; CC(=O)NC[C-](C#N)C(=O)O; 14.295
4-cyanophenyl: CC(=O)NCC(C(=O)O)c1ccc(C#N)cc1; CC(=O)NC[C-](C(=O)O)c1ccc(C#N)cc1; 14.524
difluoromethyl: CC(=O)NCC(C(=O)O)C(F)F; CC(=O)NC[C-](C(=O)O)C(F)F; 14.886
4-fluorophenyl: CC(=O)NCC(C(=O)O)c1ccc(F)cc1; CC(=O)NC[C-](C(=O)O)c1ccc(F)cc1; 15.110
methyl: CC(=O)NCC(C)C(=O)O; CC(=O)NC[C-](C)C(=O)O; 15.499
H: CC(=O)NCCC(=O)O; CC(=O)NC[CH-]C(=O)O; 15.500